**Geometry, computed (gas phase, Å, at the energy minimum)**

16
C3H10BrNSi
C -1.23 -0.33 0.28
H -2.23 0.02 0.52
N 1.53 0.52 -0.44
Si -1.01 -0.21 -1.59
H 2.38 0.11 -0.80
H -2.33 -0.64 -2.13
H -0.46 0.08 2.25
H 0.01 -1.11 -2.13
H 1.67 1.52 -0.41
H 1.87 0.40 1.68
C -0.23 0.34 1.21
Br -1.33 -2.26 0.69
C 1.22 0.01 0.89
H -0.37 1.42 1.11
H 1.34 -1.08 0.87
H -0.82 1.20 -2.01
SMILES: NCC[C@@H]([SiH3])Br

19
C5H11BrClN
N -2.00 1.35 1.24
H -0.07 1.98 1.62
H -2.64 0.60 1.49
H 1.61 -1.78 -2.90
H -0.73 0.30 -0.82
C -0.68 1.10 1.82
H -0.69 -0.99 1.34
C 1.23 -0.88 -2.43
H 0.38 -0.50 -2.99
H 1.73 -1.46 -0.43
Cl 2.54 0.34 -2.55
C -0.05 -0.12 1.17
Br -0.35 -2.66 -1.00
H 0.90 -0.33 1.68
H -2.40 2.20 1.61
H -0.70 0.96 2.90
C 0.86 -1.11 -0.98
H 0.87 0.93 -0.46
C 0.20 0.07 -0.31
SMILES: NCCC[C@@H](Br)CCl